**Bond lengths and angles, calculated (isolated molecules, atoms numbered as in the SMILES, hydrogens last)**

C#C[C@]1(CNc2cnn[nH]2)C[C@H](/C(=N\O)C(C)=O)N1

| bond | length (Å) |
| --- | --- |
| C1#C2 | 1.206 |
| C2-C3 | 1.457 |
| C3-C4 | 1.533 |
| C4-N5 | 1.459 |
| N5-C6 | 1.393 |
| C6:C7 | 1.375 |
| C7:N8 | 1.362 |
| N8:N9 | 1.300 |
| N9:N10 | 1.348 |
| C3-C11 | 1.549 |
| C11-C12 | 1.543 |
| C12-C13 | 1.496 |
| C13=N14 | 1.284 |
| N14-O15 | 1.391 |
| C13-C16 | 1.506 |
| C16-C17 | 1.502 |
| C16=O18 | 1.212 |
| C12-N19 | 1.503 |
| N19-C3 | 1.508 |
| N10:C6 | 1.346 |

| angle | value (degrees) |
| --- | --- |
| C1-C2-C3 | 178.3 |
| C2-C3-C4 | 108.8 |
| C2-C3-C11 | 116.3 |
| C2-C3-N19 | 113.8 |
| C4-C3-C11 | 114.6 |
| C4-C3-N19 | 111.7 |
| C11-C3-N19 | 90.8 |
| C3-C4-N5 | 113.0 |
| C4-N5-C6 | 117.9 |
| N5-C6-C7 | 133.5 |
| N5-C6-N10 | 122.2 |
| C7-C6-N10 | 104.2 |
| C6-C7-N8 | 108.2 |
| C7-N8-N9 | 109.3 |

C#C[C@]1(CNc2cnn[nH]2)C[C@@H](/C(=N/O)C(C)=O)N1

| bond | length (Å) |
| --- | --- |
| C1#C2 | 1.206 |
| C2-C3 | 1.460 |
| C3-C4 | 1.538 |
| C4-N5 | 1.455 |
| N5-C6 | 1.387 |
| C6:C7 | 1.377 |
| C7:N8 | 1.362 |
| N8:N9 | 1.300 |
| N9:N10 | 1.352 |
| C3-C11 | 1.551 |
| C11-C12 | 1.536 |
| C12-C13 | 1.501 |
| C13=N14 | 1.278 |
| N14-O15 | 1.390 |
| C13-C16 | 1.513 |
| C16-C17 | 1.497 |
| C16=O18 | 1.216 |
| C12-N19 | 1.492 |
| N19-C3 | 1.497 |
| N10:C6 | 1.345 |

| angle | value (degrees) |
| --- | --- |
| C1-C2-C3 | 178.6 |
| C2-C3-C4 | 108.9 |
| C2-C3-C11 | 114.2 |
| C2-C3-N19 | 112.3 |
| C4-C3-C11 | 117.1 |
| C4-C3-N19 | 113.7 |
| C11-C3-N19 | 89.6 |
| C3-C4-N5 | 114.2 |
| C4-N5-C6 | 120.4 |
| N5-C6-C7 | 132.9 |
| N5-C6-N10 | 122.8 |
| C7-C6-N10 | 104.2 |
| C6-C7-N8 | 108.2 |
| C7-N8-N9 | 109.4 |

CC[C@H](C[C@H](C)c1[nH]c(C#N)cc1B(O)O)c1cccnc1

| bond | length (Å) |
| --- | --- |
| C1-C2 | 1.521 |
| C2-C3 | 1.533 |
| C3-C4 | 1.533 |
| C4-C5 | 1.537 |
| C5-C6 | 1.532 |
| C5-C7 | 1.501 |
| C7:N8 | 1.361 |
| N8:C9 | 1.378 |
| C9-C10 | 1.416 |
| C10#N11 | 1.160 |
| C9:C12 | 1.372 |
| C12:C13 | 1.426 |
| C13-B14 | 1.549 |
| B14-O15 | 1.363 |
| B14-O16 | 1.373 |
| C3-C17 | 1.509 |
| C17:C18 | 1.390 |
| C18:C19 | 1.389 |
| C19:C20 | 1.388 |
| C20:N21 | 1.337 |
| N21:C22 | 1.332 |
| C13:C7 | 1.391 |
| C22:C17 | 1.396 |

| angle | value (degrees) |
| --- | --- |
| C1-C2-C3 | 113.1 |
| C2-C3-C4 | 110.2 |
| C2-C3-C17 | 111.7 |
| C4-C3-C17 | 112.9 |
| C3-C4-C5 | 115.0 |
| C4-C5-C6 | 110.5 |
| C4-C5-C7 | 113.3 |
| C6-C5-C7 | 110.4 |
| C5-C7-N8 | 120.0 |
| C5-C7-C13 | 132.0 |
| N8-C7-C13 | 108.1 |
| C7-N8-C9 | 109.9 |
| N8-C9-C10 | 121.2 |
| N8-C9-C12 | 107.6 |

CC[C@H](C[C@@H](C)c1[nH]c(C#N)cc1B(O)O)c1cccnc1

| bond | length (Å) |
| --- | --- |
| C1-C2 | 1.521 |
| C2-C3 | 1.533 |
| C3-C4 | 1.532 |
| C4-C5 | 1.533 |
| C5-C6 | 1.529 |
| C5-C7 | 1.497 |
| C7:N8 | 1.361 |
| N8:C9 | 1.377 |
| C9-C10 | 1.416 |
| C10#N11 | 1.160 |
| C9:C12 | 1.375 |
| C12:C13 | 1.426 |
| C13-B14 | 1.551 |
| B14-O15 | 1.370 |
| B14-O16 | 1.362 |
| C3-C17 | 1.510 |
| C17:C18 | 1.391 |
| C18:C19 | 1.389 |
| C19:C20 | 1.388 |
| C20:N21 | 1.336 |
| N21:C22 | 1.334 |
| C13:C7 | 1.392 |
| C22:C17 | 1.396 |

| angle | value (degrees) |
| --- | --- |
| C1-C2-C3 | 113.4 |
| C2-C3-C4 | 110.2 |
| C2-C3-C17 | 111.5 |
| C4-C3-C17 | 112.5 |
| C3-C4-C5 | 115.0 |
| C4-C5-C6 | 110.7 |
| C4-C5-C7 | 111.5 |
| C6-C5-C7 | 111.3 |
| C5-C7-N8 | 120.9 |
| C5-C7-C13 | 130.9 |
| N8-C7-C13 | 108.2 |
| C7-N8-C9 | 110.0 |
| N8-C9-C10 | 121.7 |
| N8-C9-C12 | 107.5 |

C=CC[Si@](C)(CC)N(C(C)=O)c1snnc1Cl

| bond | length (Å) |
| --- | --- |
| C1=C2 | 1.336 |
| C2-C3 | 1.495 |
| C3-Si4 | 1.876 |
| Si4-C5 | 1.863 |
| Si4-C6 | 1.860 |
| C6-C7 | 1.533 |
| Si4-N8 | 1.792 |
| N8-C9 | 1.387 |
| C9-C10 | 1.504 |
| C9=O11 | 1.217 |
| N8-C12 | 1.396 |
| C12:S13 | 1.706 |
| S13:N14 | 1.678 |
| N14:N15 | 1.292 |
| N15:C16 | 1.357 |
| C16-Cl17 | 1.705 |
| C16:C12 | 1.373 |

| angle | value (degrees) |
| --- | --- |
| C1-C2-C3 | 124.5 |
| C2-C3-Si4 | 111.0 |
| C3-Si4-C5 | 110.3 |
| C3-Si4-C6 | 113.1 |
| C3-Si4-N8 | 107.3 |
| C5-Si4-C6 | 110.7 |
| C5-Si4-N8 | 104.6 |
| C6-Si4-N8 | 110.4 |
| Si4-C6-C7 | 112.9 |
| Si4-N8-C9 | 117.8 |
| Si4-N8-C12 | 121.6 |
| C9-N8-C12 | 120.4 |
| N8-C9-C10 | 117.8 |
| N8-C9-O11 | 119.2 |

O=C(O)C/C=N/CO

| bond | length (Å) |
| --- | --- |
| O1=C2 | 1.201 |
| C2-O3 | 1.330 |
| C2-C4 | 1.526 |
| C4-C5 | 1.497 |
| C5=N6 | 1.270 |
| N6-C7 | 1.436 |
| C7-O8 | 1.411 |

| angle | value (degrees) |
| --- | --- |
| O1-C2-O3 | 122.2 |
| O1-C2-C4 | 119.8 |
| O3-C2-C4 | 117.9 |
| C2-C4-C5 | 120.5 |
| C4-C5-N6 | 122.4 |
| C5-N6-C7 | 120.1 |
| N6-C7-O8 | 111.7 |